Conformers (calculated, gas phase, atoms numbered as in the SMILES, hydrogens last, from a machine-learned potential, ±0.004 eV):

C#CN1[C@H]2NCCC[C@H]2[C@H](S(C)(=O)=O)[C@@H]1SC:

| conformer | shape | relative energy (eV) |
| --- | --- | --- |
| 1 | C9-C10-S11-C12 -39°; C10-C15-S16-C17 112°; N3 on C4 equatorial; C10 on C9 axial | 0.000 |
| 2 | C9-C10-S11-C12 -171°; C10-C15-S16-C17 -68°; N3 on C4 equatorial; C10 on C9 axial | 0.003 |
| 3 | C9-C10-S11-C12 -176°; C10-C15-S16-C17 -68° | 0.029 |
| 4 | C9-C10-S11-C12 171°; C10-C15-S16-C17 -90°; N3 on C4 axial; C10 on C9 equatorial | 0.050 |
| 5 | C9-C10-S11-C12 -170°; C10-C15-S16-C17 -176° | 0.081 |

C#CN1[C@H]2NCCC[C@H]2[C@@H](S(C)(=O)=O)[C@H]1SC:

| conformer | shape | relative energy (eV) |
| --- | --- | --- |
| 1 | C9-C10-S11-C12 -170°; C10-C15-S16-C17 76°; N3 on C4 axial; C10 on C9 equatorial | 0.000 |
| 2 | C9-C10-S11-C12 -176°; C10-C15-S16-C17 -176°; N3 on C4 axial; C10 on C9 equatorial | 0.021 |
| 3 | C9-C10-S11-C12 63°; C10-C15-S16-C17 -102°; N3 on C4 axial; C10 on C9 equatorial | 0.025 |
| 4 | C9-C10-S11-C12 -68°; C10-C15-S16-C17 -105°; N3 on C4 axial; C10 on C9 equatorial | 0.080 |
| 5 | C9-C10-S11-C12 -177°; C10-C15-S16-C17 -179°; N3 on C4 axial; C10 on C9 equatorial | 0.123 |

C#CN1[C@H]2NCCC[C@@H]2[C@H](S(C)(=O)=O)[C@H]1SC:

| conformer | shape | relative energy (eV) |
| --- | --- | --- |
| 1 | C9-C10-S11-C12 -179°; C10-C15-S16-C17 61°; N3 on C4 equatorial; C10 on C9 equatorial | 0.000 |
| 2 | C9-C10-S11-C12 -178°; C10-C15-S16-C17 62°; N3 on C4 equatorial; C10 on C9 equatorial | 0.050 |
| 3 | C9-C10-S11-C12 179°; C10-C15-S16-C17 172°; N3 on C4 equatorial; C10 on C9 equatorial | 0.055 |
| 4 | C9-C10-S11-C12 77°; C10-C15-S16-C17 -80°; N3 on C4 equatorial; C10 on C9 equatorial | 0.109 |
| 5 | C9-C10-S11-C12 -61°; C10-C15-S16-C17 -77°; N3 on C4 equatorial; C10 on C9 equatorial | 0.118 |